Calculated reaction energies (gas phase, 298.15 K, from a machine-learned potential, ±2 kJ/mol):

reaction,type,heat of reaction (kJ/mol),Gibbs energy of reaction (kJ/mol)
NCNCCl + 2 O (water) = O=[N+]([O-])CNCCl + 3 [H][H] (hydrogen),reverse of the reduction of the nitro group with hydrogen,443.3,429.2
O=[N+]([O-])C(Cl)NCCl + Cl (hydrogen chloride) = O=[N+]([O-])CNCCl + ClCl (chlorine),reverse of the chlorination of a saturated carbon,104.3,101.6